Isomers, calculated (gas phase, 298.15 K)

C13H20N4O6 (±1 kcal/mol)

isomer: relative enthalpy (kcal/mol)
O=C(N[C@H]1C[C@H](CO)NCC[C@@]1(CCO)[N+](=O)[O-])c1cnco1: 88.1
COC[C@H](CO)OC(=O)n1ccc([C@@H](N)NC(C)=O)c1C(N)=O: 0.0

C10H7NO2 (±0.6 kcal/mol)

C#Cc1cc(C(=O)O)cc(C=C)n1: 41.5
N#CCc1ccc(-c2ccco2)o1: 36.3
C#CCc1cc(-c2ccco2)on1: 89.2
N#Cc1ccc([C@H]2COC2=O)cc1: 17.0
C#CC(=O)CC(=O)c1ccncc1: 57.0
O=Cc1cc2cccc(C=O)c2[nH]1: 0.0

C2H6F2OSi (±0.3 kcal/mol)

FC(F)CO[SiH3]: 47.2
FCCO[SiH2]F: 0.0
OC[SiH2]C(F)F: 76.8
CO[SiH2]C(F)F: 51.3

C8H11N3O2S (±0.6 kcal/mol)

COC(=O)c1snnc1NCC1CC1: 32.6
O=C(Oc1n[nH]c(S)n1)C1CCCC1: 0.0